Calculated tautomers (isolated molecules, 298.15 K, machine-learned potential, ±0.02 eV)

{"tautomer_a": "COC(=O)C1CC(=O)OC1=O", "tautomer_b": "COC(O)=C1CC(=O)OC1=O", "delta_h_a_to_b_ev": 0.357, "delta_g_a_to_b_ev": 0.391}
{"tautomer_a": "COC(=O)C1CC(=O)OC1=O", "tautomer_b": "COC(O)=C1C=C(O)OC1=O", "delta_h_a_to_b_ev": 1.179, "delta_g_a_to_b_ev": 1.198}
{"tautomer_a": "COC(=O)C1CC(=O)OC1=O", "tautomer_b": "COC(=O)C1C=C(O)OC1=O", "delta_h_a_to_b_ev": 0.950, "delta_g_a_to_b_ev": 0.938}